A relaxed molecule, calculated positions (Å). Atoms in no particular order

atom x y z
C1 -0.235 1.063 2.556
C2 0.223 -0.186 0.105
H3 1.304 -1.575 -1.177
H4 -0.534 -2.123 -2.702
C5 -1.036 1.376 1.467
C6 0.492 -0.861 -1.187
H7 -1.443 0.994 -0.588
C8 0.791 0.138 2.441
C9 -0.633 -1.197 -2.158
F10 1.257 -0.396 -3.458
H11 -1.640 -0.912 -1.887
H12 0.049 0.908 -2.473
C13 1.013 -0.479 1.217
H14 1.814 -1.201 1.125
Cl15 -0.525 1.835 4.078
C16 0.341 -0.131 -2.481
C17 -0.805 0.747 0.251
H18 -1.832 2.099 1.574
H19 1.403 -0.097 3.299

Bonds of each atom but hydrogen, with their lengths:
C1: C5 1.388, C8 1.386, Cl15 1.731
C2: C6 1.482, C13 1.395, C17 1.396
C5: C1 1.388, C17 1.388, H18 1.081
C6: C2 1.482, H3 1.081, C9 1.524, C16 1.493
C8: C1 1.386, C13 1.389, H19 1.080
C9: H4 1.079, C6 1.524, H11 1.081, C16 1.480
F10: C16 1.365
C13: C2 1.395, C8 1.389, H14 1.082
Cl15: C1 1.731
C16: C6 1.493, C9 1.480, F10 1.365, H12 1.079
C17: C2 1.396, C5 1.388, H7 1.083

Aromatic bonds: C1:C5, C1:C8, C2:C13, C2:C17, C5:C17, C8:C13

SMILES: F[C@H]1C[C@@H]1c1ccc(Cl)cc1

Atoms in the order of the SMILES: F10, C16, C9, C6, C2, C17, C5, C1, Cl15, C8, C13